# Calculated reaction enthalpies from bond strengths (gas phase, 298.15 K, bond dissociation enthalpies in kJ/mol, ±2 kJ/mol)

O=C(CCl)NCCO + ammonia (N) → NC(=O)CCl + ethanolamine (NCCO): ΔH 22.0 kJ/mol
  broken: C-N in O=C(CCl)NCCO 413.5, N-H in ammonia (N) 448.6
  formed: C-N in NC(=O)CCl 420.4, N-H in ethanolamine (NCCO) 419.7

O=C(CCl)NCO + chloromethane (CCl) → CNC(=O)CCl + OCCl: ΔH 12.9 kJ/mol
  broken: N-C in O=C(CCl)NCO 421.3, C-Cl in chloromethane (CCl) 349.7
  formed: N-C in CNC(=O)CCl 410.0, C-Cl in OCCl 348.1